Conformers (calculated, gas phase, atoms numbered as in the SMILES, hydrogens last, machine-learned potential, ±0.1 kcal/mol)

C=C[C@@H]1CN[C@@H]2C[C@@H](C(C)=O)CS[C@H]2C1

conformer: shape | energy above the lowest (kcal/mol)
- 1: C1-C2-C3-C4 131°; C7-C8-C9-C10 171°; C2 on C3 axial; C7 on C6 equatorial; S13 on C14 equatorial; N5 on C6 equatorial; C9 on C8 axial; C15 on C14 equatorial | 0.00
- 2: C1-C2-C3-C4 -120°; C7-C8-C9-C10 171°; C2 on C3 axial; C7 on C6 equatorial; S13 on C14 equatorial; N5 on C6 equatorial; C9 on C8 axial; C15 on C14 equatorial | 0.54
- 3: C1-C2-C3-C4 131°; C7-C8-C9-C10 -34°; C2 on C3 axial; C7 on C6 equatorial; S13 on C14 equatorial; N5 on C6 equatorial; C9 on C8 axial; C15 on C14 equatorial | 1.02
- 4: C1-C2-C3-C4 -12°; C7-C8-C9-C10 -36°; C2 on C3 axial; C7 on C6 equatorial; S13 on C14 equatorial; N5 on C6 equatorial; C9 on C8 axial; C15 on C14 equatorial | 1.12
- 5: C1-C2-C3-C4 -120°; C7-C8-C9-C10 -35°; C2 on C3 axial; C7 on C6 equatorial; S13 on C14 equatorial; N5 on C6 equatorial; C9 on C8 axial; C15 on C14 equatorial | 1.54

C=C[C@@H]1CN[C@H]2C[C@@H](C(C)=O)CS[C@@H]2C1

- 1: C1-C2-C3-C4 -118°; C7-C8-C9-C10 -153°; C2 on C3 equatorial; C7 on C6 equatorial; S13 on C14 equatorial; N5 on C6 equatorial; C9 on C8 equatorial; C15 on C14 equatorial | 0.00
- 2: C1-C2-C3-C4 -114°; C7-C8-C9-C10 -61°; C2 on C3 equatorial; C7 on C6 equatorial; S13 on C14 equatorial; N5 on C6 equatorial; C9 on C8 equatorial; C15 on C14 equatorial | 0.00
- 3: C1-C2-C3-C4 121°; C7-C8-C9-C10 -71°; C2 on C3 equatorial; C7 on C6 equatorial; S13 on C14 equatorial; N5 on C6 equatorial; C9 on C8 equatorial; C15 on C14 equatorial | 0.41
- 4: C1-C2-C3-C4 -1°; C7-C8-C9-C10 -150°; C2 on C3 equatorial; C7 on C6 equatorial; S13 on C14 equatorial; N5 on C6 equatorial; C9 on C8 equatorial; C15 on C14 equatorial | 0.59
- 5: C1-C2-C3-C4 122°; C7-C8-C9-C10 82°; C2 on C3 equatorial; C7 on C6 equatorial; S13 on C14 equatorial; N5 on C6 equatorial; C9 on C8 equatorial; C15 on C14 equatorial | 1.12

C=C[C@@H]1CN[C@H]2C[C@@H](C(C)=O)CS[C@H]2C1

- 1: C1-C2-C3-C4 2°; C7-C8-C9-C10 -176° | 0.00
- 2: C1-C2-C3-C4 -119°; C7-C8-C9-C10 -161° | 1.62
- 3: C1-C2-C3-C4 -118°; C7-C8-C9-C10 39° | 1.68
- 4: C1-C2-C3-C4 120°; C7-C8-C9-C10 40° | 2.03
- 5: C1-C2-C3-C4 121°; C7-C8-C9-C10 -51° | 3.15

CN(C)[C@@H](B(O)O)[C@@](c1ncsc1C=O)(C(F)F)n1nnnc1Cl

- 1: C1-N2-C4-B5 103°; N2-C4-B5-O6 -94°; C4-B5-O6-H32 176°; C4-B5-O7-H33 7°; N2-C4-C8-C9 54°; hydrogen bond O7-H···N20 1.90 Å | 0.00
- 2: C1-N2-C4-B5 -20°; N2-C4-B5-O6 72°; C4-B5-O6-H32 -174°; C4-B5-O7-H33 -13°; N2-C4-C8-C9 178° | 9.29
- 3: C1-N2-C4-B5 -32°; N2-C4-B5-O6 112°; C4-B5-O6-H32 -178°; C4-B5-O7-H33 177°; N2-C4-C8-C9 75° | 10.81
- 4: C1-N2-C4-B5 -57°; N2-C4-B5-O6 -176°; C4-B5-O6-H32 -178°; C4-B5-O7-H33 -177°; N2-C4-C8-C9 31° | 11.39
- 5: C1-N2-C4-B5 -59°; N2-C4-B5-O6 -2°; C4-B5-O6-H32 -178°; C4-B5-O7-H33 179°; N2-C4-C8-C9 3° | 11.68

CN(C)[C@@H](B(O)O)[C@](c1ncsc1C=O)(C(F)F)n1nnnc1Cl

- 1: C1-N2-C4-B5 96°; N2-C4-B5-O6 -87°; C4-B5-O6-H32 -13°; C4-B5-O7-H33 -177°; N2-C4-C8-C9 -172° | 0.00
- 2: C1-N2-C4-B5 -14°; N2-C4-B5-O6 84°; C4-B5-O6-H32 178°; C4-B5-O7-H33 178°; N2-C4-C8-C9 61° | 1.82
- 3: C1-N2-C4-B5 -26°; N2-C4-B5-O6 85°; C4-B5-O6-H32 4°; C4-B5-O7-H33 -6°; N2-C4-C8-C9 -72°; hydrogen bond O6-H···N10 1.83 Å | 3.42
- 4: C1-N2-C4-B5 97°; N2-C4-B5-O6 -91°; C4-B5-O6-H32 -16°; C4-B5-O7-H33 16°; N2-C4-C8-C9 59° | 3.51
- 5: C1-N2-C4-B5 -30°; N2-C4-B5-O6 -86°; C4-B5-O6-H32 175°; C4-B5-O7-H33 179°; N2-C4-C8-C9 69° | 6.26

C=C[C@@H]1CCC[C@@H](N)N1

- 1: C1-C2-C3-C4 135°; C6-C7-N8-H21 71°; C2 on C3 axial; N8 on C7 equatorial | 0.00
- 2: C1-C2-C3-C4 -119°; C6-C7-N8-H21 -62°; C2 on C3 axial; N8 on C7 equatorial | 0.02
- 3: C1-C2-C3-C4 131°; C6-C7-N8-H21 -179°; C2 on C3 equatorial; N8 on C7 axial | 0.20
- 4: C1-C2-C3-C4 -12°; C6-C7-N8-H21 69°; C2 on C3 axial; N8 on C7 equatorial | 0.60
- 5: C1-C2-C3-C4 -114°; C6-C7-N8-H21 55°; C2 on C3 equatorial; N8 on C7 axial | 1.55